One bond to hydrogen stretched or pressed, calculated positions (nm) and forces (kJ/mol/nm, ±9). Atoms in the order of the SMILES, hydrogens last

molecule                    bond    relaxed length (nm)  length (nm)  force on H, away from its neighbour (kJ/mol/nm)  energy above the relaxed shape (kJ/mol)
C#CC(=O)/C=C/C=C            C6–H11  0.1086               0.0999       3667                                             14.5
COC[C@H]1C[C@H]1/C=C/N(C)C  C4–H17  0.1081               0.0951       6427                                             36.8
N#CC[C@H](Br)c1ccc(F)cc1    C3–H13  0.1090               0.1003       3534                                             13.9

**C#CC(=O)/C=C/C=C**

14
positions, forces
C -0.0149 0.0316 0.3194 13 -14 19
C -0.0642 0.0795 0.2203 -17 8 -19
C -0.1257 0.1389 0.1019 -11 26 -13
O -0.2086 0.2273 0.1134 23 -25 5
C -0.0839 0.0882 -0.0293 -52 43 -93
C 0.0068 -0.0095 -0.0457 -1465 1429 -2811
C 0.0481 -0.0598 -0.1751 -38 44 -47
C 0.1388 -0.1573 -0.1892 -8 13 -4
H 0.0272 -0.0093 0.4080 2 2 -8
H -0.1322 0.1357 -0.1138 -5 8 16
H 0.0490 -0.0507 0.0349 1551 -1517 2956
H 0.0025 -0.0149 -0.2625 7 -10 -16
H 0.1852 -0.2029 -0.1028 6 -6 3
H 0.1684 -0.1932 -0.2866 -5 1 12

**COC[C@H]1C[C@H]1/C=C/N(C)C**

28
positions, forces
C 0.1376 0.3238 -0.0600 5 -15 3
O 0.1721 0.1944 -0.1029 10 2 -33
C 0.2078 0.1118 0.0062 -113 -16 113
C 0.2428 -0.0238 -0.0452 -4997 207 3739
C 0.2192 -0.1429 0.0438 -52 17 1
C 0.1319 -0.1216 -0.0767 -18 -4 55
C -0.0103 -0.0812 -0.0647 -1 -24 11
C -0.0869 -0.1109 0.0413 15 8 -18
N -0.2168 -0.0674 0.0654 2 -4 16
C -0.2812 0.0039 -0.0424 -2 -8 -1
C -0.3022 -0.1654 0.1296 9 -5 -19
H 0.2219 0.3730 -0.0105 -4 2 0
H 0.1094 0.3810 -0.1479 4 7 3
H 0.0532 0.3210 0.0098 -5 3 0
H 0.2927 0.1562 0.0598 9 0 -4
H 0.1238 0.1049 0.0765 22 24 -9
H 0.3188 -0.0267 -0.1023 5133 -227 -3861
H 0.2909 -0.2235 0.0415 11 4 -2
H 0.1764 -0.1233 0.1411 -8 -6 -5
H 0.1537 -0.1861 -0.1609 2 15 4
H -0.0500 -0.0226 -0.1465 -6 4 2
H -0.0465 -0.1717 0.1214 -4 2 -5
H -0.3789 0.0380 -0.0088 -2 -3 0
H -0.2216 0.0907 -0.0698 0 8 -6
H -0.2945 -0.0585 -0.1318 0 -1 5
H -0.2495 -0.2102 0.2136 0 4 -3
H -0.3918 -0.1163 0.1671 -12 5 11
H -0.3326 -0.2456 0.0610 0 3 4

**N#CC[C@H](Br)c1ccc(F)cc1**

19
positions, forces
N 0.2625 0.2110 0.0522 -8 -101 -21
C 0.2534 0.0991 0.0244 -28 159 11
C 0.2399 -0.0433 -0.0073 -2760 1591 -987
C 0.1174 -0.1019 0.0630 -42 30 -5
Br 0.1172 -0.2947 0.0271 4 12 -5
C -0.0121 -0.0393 0.0218 -50 2 -22
C -0.0925 0.0214 0.1178 26 -24 15
C -0.2115 0.0839 0.0821 14 2 -15
C -0.2479 0.0843 -0.0510 -25 7 -3
F -0.3623 0.1442 -0.0868 10 -6 2
C -0.1706 0.0246 -0.1493 28 -11 11
C -0.0523 -0.0374 -0.1119 -9 16 39
H 0.3229 -0.0913 0.0221 2913 -1707 1044
H 0.2309 -0.0551 -0.1151 -56 32 -33
H 0.1298 -0.0945 0.1707 4 -6 -7
H -0.0619 0.0205 0.2216 -8 7 -15
H -0.2746 0.1317 0.1554 -10 6 7
H -0.2033 0.0270 -0.2521 -9 0 -5
H 0.0080 -0.0861 -0.1873 6 -9 -10